Computed conformers (isolated molecules, atoms numbered as in the SMILES, hydrogens last, from a machine-learned potential, ±0.1 kcal/mol)

C(=N/c1ccccc1)/[C@@H]1CC[C@H]2CCC[C@H]2C1:

| conformer | shape | energy above the lowest (kcal/mol) |
| --- | --- | --- |
| 1 | C1-N2-C3-C4 -86°; N2-C1-C9-C10 -122°; C1 on C9 equatorial; C13 on C12 equatorial; C15 on C16 axial | 0.00 |
| 2 | C1-N2-C3-C4 96°; N2-C1-C9-C10 -133°; C1 on C9 equatorial; C13 on C12 equatorial; C15 on C16 axial | 0.00 |
| 3 | C1-N2-C3-C4 -91°; N2-C1-C9-C10 -111°; C1 on C9 equatorial; C13 on C12 equatorial; C15 on C16 axial | 0.08 |
| 4 | C1-N2-C3-C4 81°; N2-C1-C9-C10 32°; C1 on C9 equatorial; C13 on C12 equatorial; C15 on C16 axial | 3.27 |

O[C@@H]1[C@@H](Cl)C[C@H]1C(F)F:

| conformer | shape | energy above the lowest (kcal/mol) |
| --- | --- | --- |
| 1 | H10-O1-C2-C3 -86°; C5-C6-C7-F8 50° | 0.00 |
| 2 | H10-O1-C2-C3 -173°; C5-C6-C7-F8 166° | 0.62 |
| 3 | H10-O1-C2-C3 -87°; C5-C6-C7-F8 -67° | 1.20 |
| 4 | H10-O1-C2-C3 49°; C5-C6-C7-F8 49° | 1.28 |
| 5 | H10-O1-C2-C3 56°; C5-C6-C7-F8 171° | 2.25 |

O[C@H]1[C@@H](C(F)F)C[C@@H]1Cl:

| conformer | shape | energy above the lowest (kcal/mol) |
| --- | --- | --- |
| 1 | H10-O1-C2-C3 -62°; C2-C3-C4-F5 48° | 0.00 |
| 2 | H10-O1-C2-C3 76°; C2-C3-C4-F5 -78° | 0.93 |
| 3 | H10-O1-C2-C3 62°; C2-C3-C4-F5 51° | 2.36 |
| 4 | H10-O1-C2-C3 80°; C2-C3-C4-F5 -179° | 2.57 |
| 5 | H10-O1-C2-C3 66°; C2-C3-C4-F5 -48° | 3.78 |

COCCC(=O)N(C)CN(C)C:

| conformer | shape | energy above the lowest (kcal/mol) |
| --- | --- | --- |
| 1 | C1-O2-C3-C4 179°; O2-C3-C4-C5 -178°; C3-C4-C5-O6 3°; C4-C5-N7-C8 0°; C5-N7-C9-N10 111° | 0.00 |
| 2 | C1-O2-C3-C4 -171°; O2-C3-C4-C5 70°; C3-C4-C5-O6 42°; C4-C5-N7-C8 178°; C5-N7-C9-N10 113° | 0.22 |
| 3 | C1-O2-C3-C4 -176°; O2-C3-C4-C5 67°; C3-C4-C5-O6 73°; C4-C5-N7-C8 7°; C5-N7-C9-N10 98° | 0.32 |
| 4 | C1-O2-C3-C4 168°; O2-C3-C4-C5 -73°; C3-C4-C5-O6 -23°; C4-C5-N7-C8 -180°; C5-N7-C9-N10 105° | 0.95 |
| 5 | C1-O2-C3-C4 178°; O2-C3-C4-C5 180°; C3-C4-C5-O6 90°; C4-C5-N7-C8 -8°; C5-N7-C9-N10 109° | 1.40 |

CSc1csc(O)n1:

| conformer | shape | energy above the lowest (kcal/mol) |
| --- | --- | --- |
| 1 | C1-S2-C3-C4 139°; S5-C6-O7-H13 179° | 0.00 |
| 2 | C1-S2-C3-C4 180°; S5-C6-O7-H13 0° | 4.03 |

N[C@@H](CB(O)O)[N+](=O)[O-]:

| conformer | shape | energy above the lowest (kcal/mol) |
| --- | --- | --- |
| 1 | H10-N1-C2-C3 -64°; N1-C2-C3-B4 -59°; C2-C3-B4-O5 28°; C3-B4-O5-H15 1°; C3-B4-O6-H16 -178°; hydrogen bond O5-H···N1 2.00 Å | 0.00 |
| 2 | H10-N1-C2-C3 -63°; N1-C2-C3-B4 -59°; C2-C3-B4-O5 26°; C3-B4-O5-H15 2°; C3-B4-O6-H16 3°; hydrogen bond O5-H···N1 2.00 Å | 2.68 |
| 3 | H10-N1-C2-C3 -174°; N1-C2-C3-B4 -172°; C2-C3-B4-O5 -138°; C3-B4-O5-H15 9°; C3-B4-O6-H16 180° | 3.67 |